## Geometry and vibrations (computed, isolated molecules, Å, at the energy minimum)

### COC(=O)c1cocn1, C5H5NO3

14
COC(=O)c1cocn1
C -0.64 0.25 0.50
C 2.14 -0.77 -1.62
C 0.68 0.28 -0.16
H -3.52 -0.83 1.26
N -1.60 -0.74 0.34
C -2.57 -0.35 1.09
O -2.35 0.81 1.76
O 0.87 -0.76 -0.96
O 1.48 1.17 0.02
H 2.24 0.11 -2.25
H -0.70 2.10 1.76
H 2.14 -1.67 -2.22
H 2.94 -0.78 -0.89
C -1.10 1.19 1.36

Vibrational wavenumbers, cm⁻¹: 63, 122, 151, 158, 249, 323, 395, 500, 618, 662, 781, 818, 832, 868, 925, 955, 1035, 1089, 1144, 1186, 1186, 1230, 1256, 1351, 1369, 1480, 1497, 1507, 1558, 1626, 1779, 3068, 3150, 3185, 3289, 3312
Zero-point energy: 267 kJ/mol
Entropy at 298.15 K (vibrations below 60 cm^-1 counted as 60): 371.1 J/(mol K)
Rotational constants (GHz): 4.821, 1.061, 0.874

### C=C(O)CNC(C)=O, C5H9NO2

17
C=C(O)CNC(C)=O
H -1.20 3.18 0.16
H -0.43 -2.01 -0.59
C 2.16 -1.93 -0.59
H 3.23 -1.87 -0.50
H -2.68 2.24 0.25
O -0.47 1.10 1.56
H 1.15 0.25 1.43
C 1.37 -1.14 0.14
N -0.75 0.02 -0.40
C -1.67 2.26 -0.16
C -0.91 1.09 0.41
C -0.13 -1.21 0.08
H -1.73 2.23 -1.24
O 1.88 -0.23 1.01
H -0.53 -1.41 1.07
H 1.73 -2.64 -1.27
H -1.02 0.09 -1.36

Vibrational wavenumbers, cm⁻¹: 61, 76, 87, 170, 256, 281, 372, 421, 454, 482, 594, 630, 662, 714, 767, 835, 852, 900, 993, 1000, 1049, 1064, 1107, 1274, 1308, 1317, 1392, 1410, 1412, 1466, 1472, 1477, 1496, 1562, 1711, 1743, 3059, 3060, 3138, 3139, 3163, 3174, 3272, 3586, 3667
Zero-point energy: 372 kJ/mol
Entropy at 298.15 K (vibrations below 60 cm^-1 counted as 60): 387.3 J/(mol K)
Rotational constants (GHz): 4.512, 1.249, 1.093

### C/N=C(/[SiH3])COc1ccccc1, C9H13NOSi

25
C/N=C(/[SiH3])COc1ccccc1
H -0.95 -1.27 0.20
H 3.01 -1.30 2.55
H -3.03 -1.74 0.92
C 1.55 -0.58 1.17
O 0.10 0.34 -0.55
N -3.43 -0.08 -0.34
H 2.21 1.20 -1.63
H -1.19 0.41 -3.25
Si -2.01 1.18 -2.29
C 3.70 0.48 -0.24
C 3.93 -0.22 0.94
C 1.33 0.12 -0.01
H -1.35 2.47 -2.03
C 2.85 -0.75 1.64
H -4.67 -1.09 1.00
C -1.02 -0.18 0.12
H -3.33 -0.22 1.76
H -1.09 0.23 1.14
H 4.93 -0.35 1.31
C -3.62 -0.83 0.90
C -2.24 0.21 -0.69
C 2.41 0.66 -0.72
H 4.53 0.90 -0.79
H -3.35 1.40 -2.85
H 0.72 -1.00 1.73

Vibrational wavenumbers, cm⁻¹: 28, 41, 69, 80, 138, 156, 160, 212, 233, 242, 342, 418, 426, 463, 469, 514, 592, 622, 658, 662, 702, 708, 764, 830, 843, 899, 930, 960, 965, 977, 996, 999, 1005, 1015, 1045, 1088, 1096, 1109, 1135, 1172, 1193, 1200, 1260, 1281, 1330, 1359, 1382, 1426, 1486, 1490, 1494, 1517, 1534, 1639, 1653, 1660, 2257, 2260, 2283, 2990, 3008, 3033, 3072, 3140, 3186, 3193, 3205, 3212, 3219
Zero-point energy: 519 kJ/mol
Entropy at 298.15 K (vibrations below 60 cm^-1 counted as 60): 474.0 J/(mol K)
Rotational constants (GHz): 1.674, 0.403, 0.327